**Electron affinities of radicals, computed (gas phase, 298.15 K, machine-learned potential, ±0.02 eV)**

radical: anion | electron affinity (eV)
C1CC2CCNC2[N]1: C1CC2CCNC2[N-]1 | 0.972